# Computed reaction enthalpies from bond strengths (isolated molecules, 298.15 K, bond dissociation enthalpies in kcal/mol, from a machine-learned potential, ±0.5 kcal/mol)

CCCSCSC + methane, C -> dimethyl sulfide, CSC + CCCSC; broken S-C in CCCSCSC 66.4, C-H in methane, C 104.7; formed S-C in dimethyl sulfide, CSC 72.8, C-H in CCCSC 93.2; ΔH 171.1 - 166.0 = 5.1 kcal/mol

OCOCC(F)(F)F + chloromethane, CCl -> COCC(F)(F)F + OCCl; broken O-C in OCOCC(F)(F)F 90.4, C-Cl in chloromethane, CCl 83.6; formed O-C in COCC(F)(F)F 84.5, C-Cl in OCCl 83.2; ΔH 174.0 - 167.7 = 6.3 kcal/mol

CCNS(=O)(=O)COC + chlorine, ClCl -> CCNS(=O)(=O)COCCl + hydrogen chloride, Cl; broken C-H in CCNS(=O)(=O)COC 98.1, Cl-Cl in chlorine, ClCl 57.8; formed C-Cl in CCNS(=O)(=O)COCCl 83.7, H-Cl in hydrogen chloride, Cl 103.0; ΔH 155.9 - 186.7 = -30.8 kcal/mol

Oc1ccccc1Cl + ammonia, N -> NCl + phenol, Oc1ccccc1; broken Cl-C in Oc1ccccc1Cl 98.8, N-H in ammonia, N 107.2; formed Cl-N in NCl 61.3, C-H in phenol, Oc1ccccc1 113.2; ΔH 206.0 - 174.5 = 31.5 kcal/mol

C=C(C)C=NCN + hydrogen peroxide, OO -> NCO + C=C(C)C=NO; broken C-N in C=C(C)C=NCN 72.1, O-O in hydrogen peroxide, OO 50.1; formed C-O in NCO 92.4, N-O in C=C(C)C=NO 63.0; ΔH 122.2 - 155.4 = -33.2 kcal/mol